Computed conformers (isolated molecules, atoms numbered as in the SMILES, hydrogens last, ±0.4 kJ/mol)

NC(=O)[C@H]1CCC[C@H](Cl)O1

{"conformer": "1", "shape": "H11-N1-C2-O3 178°; N1-C2-C4-C5 -127°; C2 on C4 equatorial; Cl9 on C8 axial", "energy_above_the_lowest_kj_per_mol": 0.00}
{"conformer": "2", "shape": "H11-N1-C2-O3 178°; N1-C2-C4-C5 -154°; C2 on C4 axial; Cl9 on C8 equatorial", "energy_above_the_lowest_kj_per_mol": 15.55}
{"conformer": "3", "shape": "H11-N1-C2-O3 -179°; N1-C2-C4-C5 -134°", "energy_above_the_lowest_kj_per_mol": 18.03}

NC(=O)[C@H]1CCC[C@@H](Cl)O1

{"conformer": "1", "shape": "H11-N1-C2-O3 1°; N1-C2-C4-C5 -122°; C2 on C4 equatorial; Cl9 on C8 equatorial", "energy_above_the_lowest_kj_per_mol": 0.00}
{"conformer": "2", "shape": "H11-N1-C2-O3 177°; N1-C2-C4-C5 -108°", "energy_above_the_lowest_kj_per_mol": 9.95}
{"conformer": "3", "shape": "H11-N1-C2-O3 -9°; N1-C2-C4-C5 -156°", "energy_above_the_lowest_kj_per_mol": 18.34}
{"conformer": "4", "shape": "H11-N1-C2-O3 178°; N1-C2-C4-C5 -116°", "energy_above_the_lowest_kj_per_mol": 22.11}

NC(=O)[C@H]1CCC[C@H](N)O1

{"conformer": "1", "shape": "H11-N1-C2-O3 178°; N1-C2-C4-C5 -119°; C7-C8-N9-H21 -55°; C2 on C4 equatorial; N9 on C8 axial", "energy_above_the_lowest_kj_per_mol": 0.00}
{"conformer": "2", "shape": "H11-N1-C2-O3 177°; N1-C2-C4-C5 -155°; C7-C8-N9-H21 -61°; C2 on C4 axial; N9 on C8 equatorial", "energy_above_the_lowest_kj_per_mol": 0.08}
{"conformer": "3", "shape": "H11-N1-C2-O3 180°; N1-C2-C4-C5 -121°; C7-C8-N9-H21 169°; C2 on C4 equatorial; N9 on C8 axial", "energy_above_the_lowest_kj_per_mol": 4.35}
{"conformer": "4", "shape": "H11-N1-C2-O3 -179°; N1-C2-C4-C5 -153°; C7-C8-N9-H21 68°; C2 on C4 axial; N9 on C8 equatorial", "energy_above_the_lowest_kj_per_mol": 12.28}

NC(=O)[C@H]1CCC[C@@H](N)O1

{"conformer": "1", "shape": "H11-N1-C2-O3 179°; N1-C2-C4-C5 -121°; C7-C8-N9-H21 178°; C2 on C4 equatorial; N9 on C8 equatorial", "energy_above_the_lowest_kj_per_mol": 0.00}
{"conformer": "2", "shape": "H11-N1-C2-O3 3°; N1-C2-C4-C5 -115°; C7-C8-N9-H21 -46°; C2 on C4 equatorial; N9 on C8 equatorial", "energy_above_the_lowest_kj_per_mol": 12.81}
{"conformer": "3", "shape": "H11-N1-C2-O3 3°; N1-C2-C4-C5 -125°; C7-C8-N9-H21 -86°; C2 on C4 equatorial; N9 on C8 equatorial", "energy_above_the_lowest_kj_per_mol": 14.87}
{"conformer": "4", "shape": "H11-N1-C2-O3 4°; N1-C2-C4-C5 -121°; C7-C8-N9-H21 179°", "energy_above_the_lowest_kj_per_mol": 20.92}

NC(=O)[C@H]1CCC[C@H](c2ccccc2)O1

{"conformer": "1", "shape": "H16-N1-C2-O3 1°; N1-C2-C4-C5 -155°; C7-C8-C9-C10 -87°; C2 on C4 axial; C9 on C8 equatorial", "energy_above_the_lowest_kj_per_mol": 0.00}
{"conformer": "2", "shape": "H16-N1-C2-O3 6°; N1-C2-C4-C5 -133°; C7-C8-C9-C10 92°", "energy_above_the_lowest_kj_per_mol": 15.87}
{"conformer": "3", "shape": "H16-N1-C2-O3 174°; N1-C2-C4-C5 -116°; C7-C8-C9-C10 -79°", "energy_above_the_lowest_kj_per_mol": 17.28}
{"conformer": "4", "shape": "H16-N1-C2-O3 -5°; N1-C2-C4-C5 -124°; C7-C8-C9-C10 47°", "energy_above_the_lowest_kj_per_mol": 18.21}

NC(=O)[C@H]1CCC[C@@H](c2ccccc2)O1

{"conformer": "1", "shape": "H16-N1-C2-O3 4°; N1-C2-C4-C5 -124°; C7-C8-C9-C10 80°; C2 on C4 equatorial; C9 on C8 equatorial", "energy_above_the_lowest_kj_per_mol": 0.00}
{"conformer": "2", "shape": "H16-N1-C2-O3 0°; N1-C2-C4-C5 -125°; C7-C8-C9-C10 7°; C2 on C4 equatorial; C9 on C8 equatorial", "energy_above_the_lowest_kj_per_mol": 4.76}
{"conformer": "3", "shape": "H16-N1-C2-O3 176°; N1-C2-C4-C5 -126°; C7-C8-C9-C10 -105°", "energy_above_the_lowest_kj_per_mol": 23.73}